Torsional profiles, computed (isolated molecules, the rest relaxed at each angle, atoms numbered as in the SMILES, hydrogens last, from a machine-learned potential, ±0.004 eV):

**C=C(C)C(=O)OC**

C1-C2-C4-O5 angle (degrees)  torsional energy (eV)
0                            0.014
60                           0.156
120                          0.138
180                          0.000
240                          0.138
300                          0.156

**CC(C)/C=C/P**

C1-C2-C4-C5 angle (degrees)  torsional energy (eV)
0                            0.010
60                           0.089
120                          0.000
180                          0.092
240                          0.000
300                          0.089

**O=C1CC[C@@H](c2cccs2)N1**

C4-C5-C6-C7 angle (degrees)  torsional energy (eV)
0                            0.082
60                           0.040
120                          0.058
180                          0.097
240                          0.004
300                          0.077

**COc1cnco1**

C1-O2-C3-C4 angle (degrees)  torsional energy (eV)
0                            0.000
60                           0.111
120                          0.061
180                          0.077
240                          0.061
300                          0.111